Conformers of C[C@@H]1C[C@@](CN)(B(O)O)NC[C@@]1(/C=N/[C@@H]1CCNCO1)B(O)O, computed (isolated molecules, atoms numbered as in the SMILES, hydrogens last, machine-learned potential, ±0.004 eV)

conformer: shape, relative energy (eV)
- 1: C3-C4-C5-N6 178°; C4-C5-N6-H32 44°; C3-C4-B7-O8 105°; C4-B7-O8-H34 -179°; C4-B7-O9-H35 177°; hydrogen bond N10-H···O8 2.25 Å; hydrogen bond O22-H···N14 1.82 Å, 0.000
- 2: C3-C4-C5-N6 -170°; C4-C5-N6-H32 83°; C3-C4-B7-O8 -169°; C4-B7-O8-H34 10°; C4-B7-O9-H35 2°; hydrogen bond O8-H···N6 1.91 Å; hydrogen bond O23-H···N14 1.81 Å, 0.003
- 3: C3-C4-C5-N6 179°; C4-C5-N6-H32 176°; C3-C4-B7-O8 -145°; C4-B7-O8-H34 -3°; C4-B7-O9-H35 178°; hydrogen bond O8-H···N6 1.82 Å, 0.030
- 4: C3-C4-C5-N6 73°; C4-C5-N6-H32 173°; C3-C4-B7-O8 169°; C4-B7-O8-H34 178°; C4-B7-O9-H35 -178°; hydrogen bond O23-H···N14 1.80 Å, 0.139
- 5: C3-C4-C5-N6 -172°; C4-C5-N6-H32 -49°; C3-C4-B7-O8 155°; C4-B7-O8-H34 179°; C4-B7-O9-H35 -176°; hydrogen bond O22-H···N14 1.84 Å, 0.192